# Calculated bond lengths and angles (isolated molecules, atoms numbered as in the SMILES, hydrogens last)

## C1C[C@H]2CSC[C@H]2NCO1

bond	length (Å)
C1-C2	1.521
C2-C3	1.526
C3-C4	1.527
C4-S5	1.825
S5-C6	1.815
C6-C7	1.527
C7-N8	1.459
N8-C9	1.431
C9-O10	1.421
O10-C1	1.413
C7-C3	1.537

angle	value (degrees)
C2-C1-O10	114.9
C1-C2-C3	112.9
C2-C3-C4	113.5
C2-C3-C7	113.5
C4-C3-C7	104.3
C3-C4-S5	107.0
C4-S5-C6	93.6
S5-C6-C7	106.8
C6-C7-N8	109.9
C6-C7-C3	106.5
N8-C7-C3	117.3
C7-N8-C9	119.6
N8-C9-O10	115.6
C9-O10-C1	114.8

## C1C[C@H]2CSC[C@H]2OCN1

bond	length (Å)
C1-C2	1.530
C2-C3	1.538
C3-C4	1.525
C4-S5	1.814
S5-C6	1.825
C6-C7	1.524
C7-O8	1.417
O8-C9	1.425
C9-N10	1.427
N10-C1	1.457
C7-C3	1.529

angle	value (degrees)
C2-C1-N10	115.0
C1-C2-C3	116.7
C2-C3-C4	111.9
C2-C3-C7	116.3
C4-C3-C7	105.0
C3-C4-S5	106.4
C4-S5-C6	93.2
S5-C6-C7	107.7
C6-C7-O8	108.8
C6-C7-C3	106.9
O8-C7-C3	111.9
C7-O8-C9	113.1
O8-C9-N10	116.8
C9-N10-C1	116.0

## C1C[C@H]2CSC[C@@H]2OCN1

bond	length (Å)
C1-C2	1.527
C2-C3	1.524
C3-C4	1.524
C4-S5	1.825
S5-C6	1.818
C6-C7	1.518
C7-O8	1.409
O8-C9	1.427
C9-N10	1.426
N10-C1	1.462
C7-C3	1.530

angle	value (degrees)
C2-C1-N10	116.6
C1-C2-C3	114.6
C2-C3-C4	111.4
C2-C3-C7	113.2
C4-C3-C7	104.7
C3-C4-S5	107.1
C4-S5-C6	93.8
S5-C6-C7	106.1
C6-C7-O8	107.6
C6-C7-C3	107.0
O8-C7-C3	115.5
C7-O8-C9	114.9
O8-C9-N10	115.5
C9-N10-C1	119.8